Tautomeric equilibria (calculated, isolated molecules, 298.15 K, machine-learned potential, ±0.018 eV):

| tautomer A | tautomer B | ΔH (A to B) (eV) | ΔG (A to B) (eV) |
| --- | --- | --- | --- |
| Cc1c[nH]c(Br)n1 | Cc1cnc(Br)[nH]1 | 0.022 | 0.022 |
| Cc1c[nH]c(C(C)C)n1 | CC1=CNC(=C(C)C)N1 | 1.189 | 1.130 |
| Cc1c[nH]c(C(C)C)n1 | Cc1cnc(C(C)C)[nH]1 | 0.034 | 0.036 |
| Cc1c[nH]c(C(N)=O)n1 | Cc1cnc(C(=N)O)[nH]1 | 0.543 | 0.568 |
| Cc1c[nH]c(C(N)=O)n1 | CC1=NC(=C(N)O)N=C1 | 0.852 | 0.845 |
| Cc1c[nH]c(C(N)=O)n1 | C=c1cnc(=C(N)O)[nH]1 | 1.973 | 1.992 |
| Cc1c[nH]c(C(N)=O)n1 | CC1=NC(C(=N)O)N=C1 | 1.550 | 1.559 |
| Cc1c[nH]c(C)n1 | C=C1NC=C(C)N1 | 1.170 | 1.202 |
| Cc1c[nH]c(C)n1 | Cc1cnc(C)[nH]1 | 0.027 | 0.033 |
| Cc1c[nH]c(C2CC2)n1 | Cc1cnc(C2CC2)[nH]1 | 0.034 | 0.038 |
| Cc1c[nH]c(CO)n1 | Cc1cnc(CO)[nH]1 | 0.023 | 0.021 |